## Bond dissociation enthalpy by substituent, calculated (isolated molecules, 298.15 K, from a machine-learned potential, ±0.6 kcal/mol)

substituent,molecule,product,bond dissociation enthalpy (kcal/mol)
ethyl,CCCC(=O)NCNC(C)=O,CCCC([NH])=O + [CH2]NC(C)=O,94.3
isopropyl,CC(=O)NCNC(=O)CC(C)C,[CH2]NC(C)=O + CC(C)CC([NH])=O,94.6
cyclopropyl,CC(=O)NCNC(=O)CC1CC1,[CH2]NC(C)=O + [NH]C(=O)CC1CC1,94.9
aminomethyl,CC(=O)NCNC(=O)CCN,[CH2]NC(C)=O + [NH]C(=O)CCN,95.0
2-thienyl,CC(=O)NCNC(=O)Cc1cccs1,[CH2]NC(C)=O + [NH]C(=O)Cc1cccs1,95.2
4-fluorophenyl,CC(=O)NCNC(=O)Cc1ccc(F)cc1,[CH2]NC(C)=O + [NH]C(=O)Cc1ccc(F)cc1,95.4
trifluoromethyl,CC(=O)NCNC(=O)CC(F)(F)F,[CH2]NC(C)=O + [NH]C(=O)CC(F)(F)F,95.5
dimethoxyphosphoryl,COP(=O)(CC(=O)NCNC(C)=O)OC,COP(=O)(CC([NH])=O)OC + [CH2]NC(C)=O,95.6
chloro,CC(=O)NCNC(=O)CCl,[CH2]NC(C)=O + [NH]C(=O)CCl,96.3
cyano,CC(=O)NCNC(=O)CC#N,[CH2]NC(C)=O + N#CCC([NH])=O,96.3
acetoxy,CC(=O)NCNC(=O)COC(C)=O,[CH2]NC(C)=O + CC(=O)OCC([NH])=O,97.6
phosphonooxy,CC(=O)NCNC(=O)COP(=O)(O)O,[CH2]NC(C)=O + [NH]C(=O)COP(=O)(O)O,100.4

substituent,molecule,product,bond dissociation enthalpy (kcal/mol)
2-thienyl,CN(CC1CCC1)C(=O)Cc1cccs1,CN(CC1CCC1)C(=O)[CH]c1cccs1 + [H],83.1
acetamido,CC(=O)NCC(=O)N(C)CC1CCC1,CC(=O)N[CH]C(=O)N(C)CC1CCC1 + [H],85.0
4-methoxyphenyl,COc1ccc(CC(=O)N(C)CC2CCC2)cc1,COc1ccc([CH]C(=O)N(C)CC2CCC2)cc1 + [H],85.7
propynyl,CC#CCC(=O)N(C)CC1CCC1,CC#C[CH]C(=O)N(C)CC1CCC1 + [H],86.6
chloromethyl,CN(CC1CCC1)C(=O)CCCl,CN(CC1CCC1)C(=O)[CH]CCl + [H],95.4
nitro,CN(CC1CCC1)C(=O)C[N+](=O)[O-],CN(CC1CCC1)C(=O)[CH][N+](=O)[O-] + [H],96.7
H,CC(=O)N(C)CC1CCC1,[CH2]C(=O)N(C)CC1CCC1 + [H],98.8
methylsulfonyl,CN(CC1CCC1)C(=O)CS(C)(=O)=O,CN(CC1CCC1)C(=O)[CH]S(C)(=O)=O + [H],101.3

substituent,molecule,product,bond dissociation enthalpy (kcal/mol)
tert-butyl,CC(C)(C)c1cccnc1-c1ccccc1,CC(C)(C)c1[c]ccnc1-c1ccccc1 + [H],109.3
cyclopropyl,c1ccc(-c2ncccc2C2CC2)cc1,[c]1ccnc(-c2ccccc2)c1C1CC1 + [H],110.8
aminomethyl,NCc1cccnc1-c1ccccc1,NCc1[c]ccnc1-c1ccccc1 + [H],111.5
H,c1ccc(-c2ccccn2)cc1,[c]1ccnc(-c2ccccc2)c1 + [H],111.9
carboxymethyl,O=C(O)Cc1cccnc1-c1ccccc1,O=C(O)Cc1[c]ccnc1-c1ccccc1 + [H],111.9
phenyl,c1ccc(-c2cccnc2-c2ccccc2)cc1,[c]1ccnc(-c2ccccc2)c1-c1ccccc1 + [H],112.2
fluoromethyl,FCc1cccnc1-c1ccccc1,FCc1[c]ccnc1-c1ccccc1 + [H],112.2
mercapto,Sc1cccnc1-c1ccccc1,Sc1[c]ccnc1-c1ccccc1 + [H],112.5
amino,Nc1cccnc1-c1ccccc1,Nc1[c]ccnc1-c1ccccc1 + [H],112.5
carbamoyl,NC(=O)c1cccnc1-c1ccccc1,NC(=O)c1[c]ccnc1-c1ccccc1 + [H],113.8
hydroxy,Oc1cccnc1-c1ccccc1,Oc1[c]ccnc1-c1ccccc1 + [H],114.3
nitro,O=[N+]([O-])c1cccnc1-c1ccccc1,O=[N+]([O-])c1[c]ccnc1-c1ccccc1 + [H],114.8